# Calculated electron affinities of radicals (isolated molecules, 298.15 K, ±0.02 eV)

radical,anion,electron affinity (eV)
C#CCN(C)C(=O)[CH]N,C#CCN(C)C(=O)[CH-]N,1.042
C#CCN(C)C(=O)[CH]N(C)C,C#CCN(C)C(=O)[CH-]N(C)C,1.185
C#CCN(C)C(=O)[CH]O,C#CCN(C)C(=O)[CH-]O,1.315
C#CCN(C)C(=O)C[NH],C#CCN(C)C(=O)C[NH-],1.401
C#CCN(C)C(=O)[CH]CO,C#CCN(C)C(=O)[CH-]CO,2.008
C#CCN(C)C(=O)CC[O],C#CCN(C)C(=O)CC[O-],2.443
C#CCN(C)C(=O)C[O],C#CCN(C)C(=O)C[O-],2.586
[C]#CCN(C)C(=O)CN(C)C,[C-]#CCN(C)C(=O)CN(C)C,3.328
[C]#CCN(C)C(=O)CN,[C-]#CCN(C)C(=O)CN,3.478
[C]#CCN(C)C(=O)CO,[C-]#CCN(C)C(=O)CO,3.523
[C]#CCN(C)C(=O)CCO,[C-]#CCN(C)C(=O)CCO,3.536